# Deprotonation enthalpies of COCC(O)CC(C)C, calculated (gas phase, 298.15 K, ±2 kJ/mol)

{"ion_formed": "COCC([O-])CC(C)C", "atom": "O", "deprotonation_enthalpy_kj_per_mol": 1558.0}